## Computed conformers (gas phase, atoms numbered as in the SMILES, hydrogens last, from a machine-learned potential, ±0.1 kcal/mol)

### Cc1nsnc1[C@@](c1nnc2c(n1)[C@@H](B(O)O)C2)([C@H](N)O)P(C)C

conformer  shape                                                                                                                                                                     ΔE (kcal/mol)
1          N5-C6-C7-C8 139°; C6-C7-C8-N9 -38°; C12-C14-B15-O16 156°; C14-B15-O16-H29 180°; C14-B15-O17-H30 2°; hydrogen bond N20-H···N13 2.22 Å                                      0.00
2          N5-C6-C7-C8 -126°; C6-C7-C8-N9 -162°; C12-C14-B15-O16 77°; C14-B15-O16-H29 -176°; C14-B15-O17-H30 176°; hydrogen bond N20-H···N5 2.22 Å; hydrogen bond O21-H···N5 2.29 Å  1.19
3          N5-C6-C7-C8 142°; C6-C7-C8-N9 150°; C12-C14-B15-O16 25°; C14-B15-O16-H29 -5°; C14-B15-O17-H30 -177°                                                                       1.83
4          N5-C6-C7-C8 142°; C6-C7-C8-N9 137°; C12-C14-B15-O16 -124°; C14-B15-O16-H29 178°; C14-B15-O17-H30 -178°; hydrogen bond O21-H···N9 2.06 Å                                   2.26
5          N5-C6-C7-C8 141°; C6-C7-C8-N9 -37°; C12-C14-B15-O16 -28°; C14-B15-O16-H29 2°; C14-B15-O17-H30 0°; hydrogen bond O21-H···N13 2.19 Å                                        3.19

### Cc1nsnc1[C@@](c1nnc2c(n1)[C@H](B(O)O)C2)([C@H](N)O)P(C)C

conformer  shape                                                                                                                                   ΔE (kcal/mol)
1          N5-C6-C7-C8 140°; C6-C7-C8-N9 137°; C12-C14-B15-O16 106°; C14-B15-O16-H29 -176°; C14-B15-O17-H30 177°; hydrogen bond N20-H···N9 2.20 Å  0.00
2          N5-C6-C7-C8 -131°; C6-C7-C8-N9 -159°; C12-C14-B15-O16 39°; C14-B15-O16-H29 -2°; C14-B15-O17-H30 0°; hydrogen bond N20-H···N5 2.16 Å     1.93
3          N5-C6-C7-C8 146°; C6-C7-C8-N9 -41°; C12-C14-B15-O16 -5°; C14-B15-O16-H29 -178°; C14-B15-O17-H30 178°; hydrogen bond O21-H···N13 2.10 Å  2.57
4          N5-C6-C7-C8 143°; C6-C7-C8-N9 -41°; C12-C14-B15-O16 161°; C14-B15-O16-H29 -4°; C14-B15-O17-H30 4°; hydrogen bond O21-H···N13 2.16 Å     2.97
5          N5-C6-C7-C8 11°; C6-C7-C8-N9 93°; C12-C14-B15-O16 -28°; C14-B15-O16-H29 -178°; C14-B15-O17-H30 178°; hydrogen bond N20-H···N9 2.14 Å    5.07

### Cc1nsnc1OC(F)F

conformer  shape                             ΔE (kcal/mol)
1          N5-C6-O7-C8 4°; C6-O7-C8-F9 82°   0.00
2          N5-C6-O7-C8 1°; C6-O7-C8-F9 60°   2.39
3          N5-C6-O7-C8 85°; C6-O7-C8-F9 58°  3.24

### Cc1oc(Br)c(NS(=O)(=O)c2cc([Si](C)(C)C)ccn2)c1C=O

conformer  shape                                                                                                                            ΔE (kcal/mol)
1          C4-C6-N7-S8 103°; C6-N7-S8-O9 53°; N7-S8-C11-C12 91°; C12-C13-Si14-C15 -52°; C6-C21-C22-O23 176°                                 0.00
2          C4-C6-N7-S8 103°; C6-N7-S8-O9 -176°; N7-S8-C11-C12 90°; C12-C13-Si14-C15 64°; C6-C21-C22-O23 176°                                0.02
3          C4-C6-N7-S8 -80°; C6-N7-S8-O9 53°; N7-S8-C11-C12 -99°; C12-C13-Si14-C15 106°; C6-C21-C22-O23 6°                                  1.32
4          C4-C6-N7-S8 -67°; C6-N7-S8-O9 69°; N7-S8-C11-C12 99°; C12-C13-Si14-C15 139°; C6-C21-C22-O23 7°; hydrogen bond N7-H···O23 2.14 Å  1.65
5          C4-C6-N7-S8 -59°; C6-N7-S8-O9 71°; N7-S8-C11-C12 120°; C12-C13-Si14-C15 -3°; C6-C21-C22-O23 6°; hydrogen bond N7-H···O23 2.06 Å  1.93

### Cc1oc(C#C[C@@H](F)S(=O)(=O)c2noc(SC(C)C)n2)nc1Cl

conformer  shape                                                                              ΔE (kcal/mol)
1          C6-C7-S9-O10 154°; C7-S9-C12-N13 -137°; O14-C15-S16-C17 168°; C15-S16-C17-C18 79°  0.00
2          C6-C7-S9-O10 -65°; C7-S9-C12-N13 130°; O14-C15-S16-C17 -179°; C15-S16-C17-C18 76°  0.10
3          C6-C7-S9-O10 63°; C7-S9-C12-N13 -29°; O14-C15-S16-C17 -179°; C15-S16-C17-C18 75°   0.34
4          C6-C7-S9-O10 -65°; C7-S9-C12-N13 127°; O14-C15-S16-C17 174°; C15-S16-C17-C18 -73°  0.68
5          C6-C7-S9-O10 -70°; C7-S9-C12-N13 -34°; O14-C15-S16-C17 176°; C15-S16-C17-C18 -73°  0.72

### Cc1oc(C(=O)Nc2ncns2)cc1B(O)O

conformer  shape                                                                                               ΔE (kcal/mol)
1          O3-C4-C5-O6 180°; C4-C5-N7-C8 -180°; C5-N7-C8-N9 180°; C13-C14-B15-O16 -1°; C14-B15-O16-H24 180°    0.00
2          O3-C4-C5-O6 5°; C4-C5-N7-C8 -179°; C5-N7-C8-N9 -180°; C13-C14-B15-O16 -180°; C14-B15-O16-H24 -180°  2.73